Calculated geometry (gas phase, Å, at the energy minimum)

18
C5H11NO
H 2.824 -0.628 -0.440
H 0.216 1.699 -0.240
H 2.217 -0.622 1.216
O 1.042 1.213 -0.151
H -0.198 -0.230 1.646
C 0.738 -0.177 -0.271
H -2.232 -0.196 -0.659
C -1.710 0.191 0.208
H 1.831 -1.979 0.133
C -2.188 1.277 0.819
H -0.609 -1.597 0.596
C 1.981 -0.904 0.193
H 1.234 -0.358 -2.220
H -0.343 -0.048 -1.992
N 0.440 -0.578 -1.631
H -3.081 1.775 0.469
C -0.460 -0.517 0.627
H -1.702 1.681 1.697

Structure: C=CC[C@@](C)(N)O